# Calculated vibrations (isolated molecules, harmonic)

## CP(C)[C@@H]1C(=O)N[C@H]1CCl, C6H11ClNOP

Vibrational wavenumbers, cm⁻¹: 55, 60, 96, 114, 134, 186, 199, 210, 221, 271, 304, 331, 378, 484, 542, 618, 686, 716, 729, 758, 810, 837, 864, 894, 926, 967, 976, 1018, 1052, 1091, 1155, 1166, 1194, 1242, 1263, 1309, 1320, 1335, 1381, 1411, 1465, 1473, 1480, 1481, 1486, 1841, 3030, 3034, 3061, 3083, 3087, 3121, 3124, 3126, 3130, 3155, 3624
Zero-point energy: 437 kJ/mol
Entropy at 298.15 K (vibrations below 60 cm^-1 counted as 60): 456.5 J/(mol K)
Rotational constants (GHz): 1.824, 0.517, 0.466

## CP(C)[C@@H]1C(=O)N[C@@H]1N, C5H11N2OP

Vibrational wavenumbers, cm⁻¹: 67, 94, 114, 167, 192, 202, 224, 242, 283, 329, 378, 430, 500, 529, 646, 694, 734, 746, 781, 827, 832, 854, 908, 930, 944, 973, 1028, 1112, 1159, 1179, 1207, 1269, 1283, 1316, 1333, 1383, 1444, 1466, 1469, 1476, 1484, 1659, 1842, 3025, 3029, 3070, 3088, 3113, 3116, 3133, 3138, 3509, 3606, 3608
Zero-point energy: 432 kJ/mol
Entropy at 298.15 K (vibrations below 60 cm^-1 counted as 60): 421.6 J/(mol K)
Rotational constants (GHz): 1.810, 1.285, 0.830

## CP(C)[C@@H]1C(=O)N[C@H]1[S@@](C)=O, C6H12NO2PS

Vibrational wavenumbers, cm⁻¹: 51, 59, 63, 100, 128, 157, 198, 200, 209, 221, 264, 273, 277, 317, 362, 379, 447, 533, 609, 685, 698, 707, 730, 799, 810, 845, 901, 917, 948, 956, 973, 979, 1013, 1054, 1114, 1129, 1167, 1202, 1247, 1308, 1321, 1335, 1336, 1373, 1450, 1464, 1472, 1474, 1480, 1484, 1851, 3030, 3035, 3041, 3053, 3073, 3122, 3125, 3127, 3131, 3145, 3160, 3621
Zero-point energy: 471 kJ/mol
Entropy at 298.15 K (vibrations below 60 cm^-1 counted as 60): 488.1 J/(mol K)
Rotational constants (GHz): 1.397, 0.543, 0.461

## CP(C)[C@@H]1C(=O)N[C@@H]1c1ccc([N+](=O)[O-])cc1, C11H13N2O3P

Vibrational wavenumbers, cm⁻¹: 28, 38, 49, 60, 75, 114, 137, 154, 181, 206, 220, 250, 256, 275, 297, 314, 382, 418, 439, 463, 503, 520, 538, 623, 639, 653, 688, 705, 725, 739, 756, 798, 823, 844, 852, 867, 878, 914, 924, 952, 976, 986, 997, 1008, 1033, 1040, 1121, 1134, 1139, 1176, 1196, 1199, 1240, 1277, 1319, 1320, 1334, 1343, 1372, 1382, 1387, 1444, 1466, 1474, 1479, 1486, 1535, 1586, 1651, 1655, 1846, 3031, 3033, 3047, 3084, 3119, 3125, 3128, 3135, 3186, 3202, 3234, 3237, 3608
Zero-point energy: 605 kJ/mol
Entropy at 298.15 K (vibrations below 60 cm^-1 counted as 60): 547.7 J/(mol K)
Rotational constants (GHz): 0.921, 0.224, 0.208

## CP(C)[C@@H]1NC(=O)[C@H]1C(C)(C)C, C9H18NOP

Vibrational wavenumbers, cm⁻¹: 43, 55, 71, 106, 137, 181, 194, 206, 212, 223, 239, 267, 272, 275, 298, 334, 354, 390, 409, 412, 480, 548, 653, 679, 705, 729, 803, 812, 832, 872, 906, 926, 952, 955, 960, 965, 967, 999, 1053, 1056, 1081, 1157, 1192, 1218, 1247, 1272, 1298, 1303, 1316, 1332, 1353, 1373, 1404, 1406, 1432, 1466, 1469, 1480, 1481, 1487, 1489, 1494, 1512, 1514, 1525, 1837, 3023, 3024, 3027, 3032, 3034, 3049, 3066, 3100, 3102, 3104, 3107, 3110, 3112, 3120, 3122, 3127, 3129, 3618
Zero-point energy: 680 kJ/mol
Entropy at 298.15 K (vibrations below 60 cm^-1 counted as 60): 505.3 J/(mol K)
Rotational constants (GHz): 1.238, 0.561, 0.484

## CP(C)[C@@H]1NC(=O)[C@@H]1C1CC1, C8H14NOP

Vibrational wavenumbers, cm⁻¹: 37, 63, 80, 112, 155, 162, 193, 208, 216, 263, 289, 326, 348, 378, 498, 526, 673, 691, 710, 726, 777, 798, 819, 823, 848, 875, 920, 926, 939, 964, 972, 1015, 1058, 1071, 1090, 1125, 1142, 1180, 1197, 1205, 1237, 1270, 1296, 1315, 1330, 1348, 1379, 1411, 1466, 1470, 1473, 1477, 1482, 1517, 1841, 3007, 3020, 3024, 3073, 3108, 3112, 3121, 3129, 3147, 3149, 3154, 3235, 3249, 3617
Zero-point energy: 549 kJ/mol
Entropy at 298.15 K (vibrations below 60 cm^-1 counted as 60): 464.2 J/(mol K)
Rotational constants (GHz): 1.504, 0.737, 0.571